Computed acidities of CP(C)NC(=O)NCO (isolated molecules, 298.15 K, ±0.5 kcal/mol):

ion formed	atom	deprotonation enthalpy (kcal/mol)
CP(C)[N-]C(=O)NCO	N	347.5
CP(C)NC(=O)[N-]CO	N	349.8
CP(C)NC(=O)NC[O-]	O	353.1